## Calculated geometry (gas phase, Å, at the energy minimum)

42
C13H21BN4O2S
H 1.838 -3.035 -0.848
H -1.447 1.638 -1.530
N -0.463 -3.713 -2.079
H -2.416 -3.240 -2.635
C -0.833 3.215 1.567
H 4.419 -1.746 0.769
H 1.143 1.621 2.850
C 0.544 -4.750 -2.137
C 0.348 4.170 1.766
H 0.579 0.075 2.222
H 0.967 -4.933 -1.151
N -0.998 -1.488 -1.824
H 0.074 -5.668 -2.476
N -1.711 0.665 -1.535
H 0.996 4.192 0.892
O 3.311 0.340 0.738
H -2.584 2.564 2.685
C -0.112 -2.470 -1.626
C 0.473 0.045 -0.679
H -1.274 1.190 1.013
O 3.589 -1.942 0.331
S 0.715 1.712 -0.155
H -1.214 3.070 3.690
H -2.407 0.404 -2.212
C 1.118 -2.245 -0.977
B 2.823 -0.817 0.223
C -0.722 -0.269 -1.361
H 1.360 -4.503 -2.824
C 1.420 -0.978 -0.493
C -1.599 3.649 0.384
H -1.330 -3.496 -4.001
H -2.198 4.280 2.864
C -1.770 3.282 2.779
H 2.691 1.071 0.603
H 0.933 3.858 2.630
N -2.221 3.976 -0.536
H -0.018 5.179 1.945
C 0.263 1.078 2.507
C -0.388 1.754 1.313
H -1.879 -4.881 -3.034
H -0.438 0.980 3.336
C -1.583 -3.835 -2.992

Structure: C[C@H](Sc1c(B(O)O)cc(N(C)C)nc1N)C(C)(C)C#N